Computed reaction energies (gas phase, 298.15 K, ±2 kJ/mol):

| reaction | type | reaction enthalpy (kJ/mol) |
| --- | --- | --- |
| CC(C)CC(C)N(C)C + C → CCC(C)C + CCN(C)C | exchange of groups with methane | 17 |
| CC(C)CC(C)N(C)C + ClCl → CC(C)C(Cl)C(C)N(C)C + Cl | chlorination of a saturated carbon | -129 |
| CC(C)CC(C)N(C)C + ClCl → CC(C)CC(C)N(C)CCl + Cl | chlorination of a saturated carbon | -144 |
| CC(C)CC(C)O → CC=CC(C)C + O | loss of water | 41 |
| CC(C)CC(C)O + ClCl → CC(C)CC(O)CCl + Cl | chlorination of a saturated carbon | -125 |
| CC(C)CC(C)O + ClCl → CC(C)C(Cl)C(C)O + Cl | chlorination of a saturated carbon | -133 |
| CC(C)CC(C)O + C → CCC + CCC(C)O | exchange of groups with methane | 17 |
| CC(C)CC(F)(F)F + ClCl → CC(C)(Cl)CC(F)(F)F + Cl | chlorination of a saturated carbon | -127 |
| CC(C)CC(F)(F)F + C → CCC + CCC(F)(F)F | exchange of groups with methane | 13 |
| CC(C)CC(F)(F)F + ClCl → CC(CCl)CC(F)(F)F + Cl | chlorination of a saturated carbon | -119 |
| CC(C)CC1CC1 + ClCl → CC(C)C(Cl)C1CC1 + Cl | chlorination of a saturated carbon | -133 |
| CC(C)CC1CC1 + [H][H] → CC(C)CC(C)C | opening of the three-membered ring with hydrogen | -156 |
| CC(C)CC1CC1 + ClCl → CC(C)CC1CC1Cl + Cl | chlorination of a saturated carbon | -121 |
| CC(C)CC1CC1 + [H][H] → CCCCC(C)C | opening of the three-membered ring with hydrogen | -150 |